Tautomers, computed (isolated molecules, 298.15 K, machine-learned potential, ±0.03 eV)

{"tautomer_a": "COCNC(=O)OCc1ccccc1", "tautomer_b": "COCN=C(O)OCc1ccccc1", "delta_h_a_to_b_ev": 0.798, "delta_g_a_to_b_ev": 0.809}